Computed isomers (isolated molecules, 298.15 K)

C11H12OS (±1 kJ/mol):

isomer: enthalpy above the lowest of these (kJ/mol)
C=CC/C=C\C(=O)Cc1cccs1: 10
C=CC/C=C/C(=O)Cc1cccs1: 0

C10H20S (±0.9 kJ/mol):

CS[C@@H]1CCCC[C@@H]1C(C)C: 0
CS[C@@H]1CCCC[C@H]1C(C)C: 0

C4H7BrOS (±1.4 kJ/mol):

OCCC(=S)CBr: 22
CCC(=S)OCBr: 0

C9H18ClN3O (±1 kJ/mol):

CC(=O)N[C@@H]1C[C@@H](C)[C@](N)(Cl)CCN1: 17
CC(=O)N[C@@H]1C[C@@H](C)[C@@](N)(Cl)CCN1: 6
CC(=O)N[C@@H]1C[C@H](C)[C@](N)(Cl)CCN1: 3
CC(=O)N[C@@H]1C[C@H](C)[C@@](N)(Cl)CCN1: 0

C8H11ClO (±0.8 kJ/mol):

C=C(/C=C\CCl)CC(C)=O: 13
C=C(/C=C/CCl)CC(C)=O: 0

C17H30N2O3Si (±1.4 kJ/mol):

CCO[C@@H]1CCC[C@@H](NCC[Si@@](C)(CC=O)c2coc(C)n2)C1: 3
CCO[C@@H]1CCC[C@H](NCC[Si@@](C)(CC=O)c2coc(C)n2)C1: 3
CCO[C@@H]1CCC[C@H](NCC[Si@](C)(CC=O)c2coc(C)n2)C1: 3
CCO[C@@H]1CCC[C@@H](NCC[Si@](C)(CC=O)c2coc(C)n2)C1: 0

C11H14N4 (±3 kJ/mol):

C(#Cn1nnc2c1CCC2)[C@@H]1CCNC1: 346
NCc1cnc(C#C[C@@H]2CCNC2)cn1: 210
C#Cc1nccc(NCN2CCCC2)n1: 186
Cc1nncc2c(N)ccc(N(C)C)c12: 97
CC(C)c1c[nH]nc1Nc1ccncc1: 29
CCc1ccccc1CNc1ncn[nH]1: 0

C6H10N2O3 (±2 kJ/mol):

C=C[C@@H](OC/C=C\N)[N+](=O)[O-]: 485
C=CCCC(=N)OC[N+](=O)[O-]: 433
C=C(C)CN(C=O)C[N+](=O)[O-]: 383
C=C(C)CNC(=O)C[N+](=O)[O-]: 359
C=C(C)NC(=O)NOC(C)=O: 183
CN(C)COC(=O)OCC#N: 154
NCCC(=O)/N=C\CC(=O)O: 75
NCCC(=O)/C=C(\O)C(N)=O: 47
CN(C)C(=O)CC(=O)C(N)=O: 40
CC(=O)N/C(O)=C\C(=O)CN: 31
NC(=O)N(C(=O)O)C1CCC1: 13
CC(=O)NCC(=O)/C=C(/N)O: 0